Vibrations of CC(=O)N/C=C\C(=O)OCOC(F)(F)F, C7H8F3NO4, calculated (isolated molecules, harmonic):

Vibrational wavenumbers, cm⁻¹: 20, 26, 34, 49, 66, 92, 102, 124, 159, 201, 237, 274, 346, 405, 416, 439, 449, 476, 575, 591, 621, 630, 648, 709, 744, 746, 764, 818, 898, 910, 995, 1004, 1024, 1063, 1080, 1119, 1143, 1165, 1194, 1200, 1241, 1278, 1292, 1326, 1346, 1400, 1426, 1474, 1480, 1493, 1518, 1532, 1678, 1754, 1788, 3055, 3100, 3128, 3176, 3178, 3217, 3247, 3544
Zero-point energy: 4.416 eV
Entropy at 298.15 K (vibrations below 60 cm^-1 counted as 60): 524.4 J/(mol K)
Rotational constants (GHz): 1.341, 0.220, 0.200